Geometry and vibrations of NC(=O)CNS(=O)(=O)CCc1ccccc1, C10H14N2O3S (computed, isolated molecules, Å, at the energy minimum)

30
NC(=O)CNS(=O)(=O)CCc1ccccc1
S -0.790 1.756 0.664
H 3.003 -2.895 -0.467
C 0.730 -0.875 -1.963
C 1.175 0.367 -1.506
H -1.596 0.888 -1.357
C -0.933 1.718 -1.111
H 3.825 -0.700 0.331
C 2.497 -1.987 -0.760
H -2.314 0.742 2.865
H -0.875 -1.720 0.681
C 2.303 0.416 -0.687
C 1.384 -2.044 -1.594
H 0.538 0.022 1.046
O 0.330 2.577 0.991
H -2.168 -0.580 0.322
H -2.974 -0.428 3.971
O -2.361 -2.398 2.553
C -1.390 -0.836 1.045
C 2.958 -0.754 -0.312
H -1.449 2.646 -1.358
C 0.410 1.622 -1.834
H -0.137 -0.927 -2.610
C -2.097 -1.230 2.338
H 2.649 1.374 -0.320
H 1.007 2.496 -1.579
N -0.435 0.259 1.178
O -2.103 2.041 1.166
H 0.206 1.662 -2.905
N -2.418 -0.213 3.164
H 1.026 -2.999 -1.954

Vibrational wavenumbers, cm⁻¹: 30, 40, 46, 52, 72, 83, 151, 181, 202, 239, 266, 346, 350, 366, 395, 414, 427, 479, 490, 504, 517, 533, 547, 589, 618, 628, 710, 714, 724, 760, 774, 829, 866, 882, 907, 945, 958, 993, 1011, 1016, 1018, 1025, 1050, 1099, 1123, 1133, 1156, 1175, 1181, 1201, 1226, 1236, 1280, 1317, 1339, 1360, 1364, 1377, 1384, 1411, 1449, 1457, 1469, 1484, 1493, 1534, 1631, 1642, 1652, 1768, 3050, 3053, 3063, 3112, 3124, 3139, 3163, 3182, 3191, 3199, 3211, 3567, 3575, 3715
Zero-point energy: 151.6 kcal/mol
Entropy at 298.15 K (vibrations below 60 cm^-1 counted as 60): 527.6 J/(mol K)
Rotational constants (GHz): 0.641, 0.397, 0.293